Calculated positions (Å) and forces (eV/Å, ±0.009), a distorted molecule. Atoms in the order of the SMILES, hydrogens last

CC#C[C@@H]1NC(=O)[C@H]1N

Energy above the relaxed shape: 2.197 eV

17
positions, forces
C -0.598 -1.109 3.314 -0.073 -0.156 1.429
C -0.167 -0.859 1.977 -1.069 -0.109 1.721
C 0.110 -0.632 0.855 1.522 0.516 -3.743
C 0.539 -0.421 -0.529 -0.204 4.426 -0.194
N 1.704 0.651 -0.772 -17.192 -1.340 -5.464
C 0.934 1.524 -1.520 -0.242 -2.036 -0.393
O 1.244 2.457 -2.199 -0.004 0.724 0.049
C -0.398 0.625 -1.415 1.597 1.479 4.814
N -1.061 0.114 -2.495 -4.039 1.485 0.505
H -0.671 -2.191 3.441 -0.112 0.040 0.188
H 0.234 -0.771 3.975 -0.996 -0.069 -0.046
H -1.601 -0.665 3.575 1.275 -0.233 -0.253
H 0.601 -1.282 -1.113 0.727 -1.511 -0.659
H 2.458 0.597 -0.448 14.553 -0.422 5.939
H -1.144 1.120 -0.694 1.160 -0.660 -1.020
H -1.736 0.849 -2.821 0.798 -1.286 0.221
H -0.465 -0.052 -3.205 2.302 -0.847 -3.096

Bond to hydrogen, length, relaxed length, force on H away from its neighbour:
C1–H10 1.092 1.088 -0.010
C1–H11 1.115 1.087 -0.791
C1–H12 1.128 1.088 -1.285
C4–H13 1.042 1.089 1.661
N5–H14 0.822 1.007 15.709
C8–H15 1.150 1.088 -1.677
N9–H16 1.050 1.010 -1.482
N9–H17 0.942 1.011 3.940